**Bonds broken and formed, computed (isolated molecules, 298.15 K, bond dissociation enthalpies in kJ/mol, ±1.9 kJ/mol)**

N#CCON=O + hydrogen fluoride (F) → N#CCF + O=NO
Broken: C-O in N#CCON=O 195, F-H in hydrogen fluoride (F) 570
Formed: C-F in N#CCF 413, O-H in O=NO 330
ΔH = 765 - 743 = 22 kJ/mol

C=C=CC1CC1 + hydrogen peroxide (OO) → C=C=CO + hydroxycyclopropane (OC1CC1)
Broken: C-C in C=C=CC1CC1 373, O-O in hydrogen peroxide (OO) 210
Formed: C-O in C=C=CO 351, C-O in hydroxycyclopropane (OC1CC1) 430
ΔH = 583 - 781 = -198 kJ/mol

O=C(O)c1nnon1 + hydrogen ([H][H]) → c1nnon1 + formic acid (O=CO)
Broken: C-C in O=C(O)c1nnon1 453, H-H in hydrogen ([H][H]) 435
Formed: C-H in c1nnon1 515, C-H in formic acid (O=CO) 412
ΔH = 888 - 927 = -39 kJ/mol